## Calculated conformers (gas phase, atoms numbered as in the SMILES, hydrogens last, machine-learned potential, ±0.4 kJ/mol)

### O/N=C(/CC1CC1)c1ccc(F)cc1

| conformer | shape | relative energy (kJ/mol) |
| --- | --- | --- |
| 1 | H15-O1-N2-C3 -177°; N2-C3-C4-C5 116°; C3-C4-C5-C6 -149°; N2-C3-C8-C9 136° | 0.00 |
| 2 | H15-O1-N2-C3 177°; N2-C3-C4-C5 -109°; C3-C4-C5-C6 -85°; N2-C3-C8-C9 54° | 0.91 |

### C#Cc1cccc(C(=C)C)c1

| conformer | shape | relative energy (kJ/mol) |
| --- | --- | --- |
| 1 | C6-C7-C8-C9 -28° | 0.00 |
| 2 | C6-C7-C8-C9 151° | 0.23 |

### CC(=O)NCC(C)(C)c1cnccc1[Si](C)(C)C

| conformer | shape | relative energy (kJ/mol) |
| --- | --- | --- |
| 1 | C1-C2-N4-C5 -171°; C2-N4-C5-C6 104°; N4-C5-C6-C7 71°; C5-C6-C9-C10 116°; C13-C14-Si15-C16 -39° | 0.00 |
| 2 | C1-C2-N4-C5 180°; C2-N4-C5-C6 -106°; N4-C5-C6-C7 64°; C5-C6-C9-C10 105°; C13-C14-Si15-C16 96° | 7.47 |
| 3 | C1-C2-N4-C5 -176°; C2-N4-C5-C6 -107°; N4-C5-C6-C7 66°; C5-C6-C9-C10 126°; C13-C14-Si15-C16 142° | 9.16 |
| 4 | C1-C2-N4-C5 175°; C2-N4-C5-C6 103°; N4-C5-C6-C7 -69°; C5-C6-C9-C10 66°; C13-C14-Si15-C16 4° | 11.02 |
| 5 | C1-C2-N4-C5 -178°; C2-N4-C5-C6 -107°; N4-C5-C6-C7 64°; C5-C6-C9-C10 -124°; C13-C14-Si15-C16 -153° | 14.54 |

### O=C(CCO)c1ccc(Cl)cc1

| conformer | shape | relative energy (kJ/mol) |
| --- | --- | --- |
| 1 | O1-C2-C3-C4 -3°; C2-C3-C4-O5 64°; C3-C4-O5-H17 -67°; O1-C2-C6-C7 -178°; hydrogen bond O5-H···O1 2.16 Å | 0.00 |
| 2 | O1-C2-C3-C4 0°; C2-C3-C4-O5 180°; C3-C4-O5-H17 -179°; O1-C2-C6-C7 0° | 9.90 |
| 3 | O1-C2-C3-C4 -74°; C2-C3-C4-O5 -68°; C3-C4-O5-H17 172°; O1-C2-C6-C7 -17° | 12.11 |
| 4 | O1-C2-C3-C4 1°; C2-C3-C4-O5 177°; C3-C4-O5-H17 72°; O1-C2-C6-C7 0° | 13.28 |

### C=C(/C=C/B(O)O)C1CCC1

| conformer | shape | relative energy (kJ/mol) |
| --- | --- | --- |
| 1 | C1-C2-C3-C4 176°; C3-C4-B5-O6 178°; C4-B5-O6-H16 0°; C4-B5-O7-H17 180°; C1-C2-C8-C9 6° | 0.00 |
| 2 | C1-C2-C3-C4 177°; C3-C4-B5-O6 -179°; C4-B5-O6-H16 -180°; C4-B5-O7-H17 0°; C1-C2-C8-C9 7° | 0.86 |
| 3 | C1-C2-C3-C4 177°; C3-C4-B5-O6 -179°; C4-B5-O6-H16 -180°; C4-B5-O7-H17 -180°; C1-C2-C8-C9 5° | 10.38 |

### C=C(/C=C\B(O)O)C1CCC1

| conformer | shape | relative energy (kJ/mol) |
| --- | --- | --- |
| 1 | C1-C2-C3-C4 70°; C3-C4-B5-O6 174°; C4-B5-O6-H16 -179°; C4-B5-O7-H17 -5°; C1-C2-C8-C9 -122° | 0.00 |
| 2 | C1-C2-C3-C4 -65°; C3-C4-B5-O6 -176°; C4-B5-O6-H16 179°; C4-B5-O7-H17 5°; C1-C2-C8-C9 -130° | 3.46 |
| 3 | C1-C2-C3-C4 171°; C3-C4-B5-O6 130°; C4-B5-O6-H16 -6°; C4-B5-O7-H17 -176°; C1-C2-C8-C9 116° | 6.99 |